**Conformers (calculated, gas phase, atoms numbered as in the SMILES, hydrogens last, ±0.1 kcal/mol)**

CC(C)[C@H]1C[C@H](NCc2cnc3nc[nH]c3n2)[C@@H](C)CS1:

conformer	shape	relative energy (kcal/mol)
1	C1-C2-C4-C5 178°; C5-C6-N7-C8 168°; C6-N7-C8-C9 -52°; N7-C8-C9-C10 -81°; C2 on C4 equatorial; N7 on C6 axial; C19 on C18 axial	0.00
2	C1-C2-C4-C5 -62°; C5-C6-N7-C8 69°; C6-N7-C8-C9 177°; N7-C8-C9-C10 28°; C2 on C4 equatorial; N7 on C6 axial; C19 on C18 axial	0.17
3	C1-C2-C4-C5 177°; C5-C6-N7-C8 57°; C6-N7-C8-C9 -82°; N7-C8-C9-C10 139°	0.81
4	C1-C2-C4-C5 62°; C5-C6-N7-C8 163°; C6-N7-C8-C9 -71°; N7-C8-C9-C10 -53°	1.97
5	C1-C2-C4-C5 -49°; C5-C6-N7-C8 71°; C6-N7-C8-C9 -167°; N7-C8-C9-C10 -126°	2.37

CC(C)[C@H]1C[C@@H](NCc2cnc3nc[nH]c3n2)[C@H](C)CS1:

conformer	shape	relative energy (kcal/mol)
1	C1-C2-C4-C5 171°; C5-C6-N7-C8 -71°; C6-N7-C8-C9 -70°; N7-C8-C9-C10 -58°; C2 on C4 equatorial; N7 on C6 equatorial; C19 on C18 equatorial	0.00
2	C1-C2-C4-C5 58°; C5-C6-N7-C8 -68°; C6-N7-C8-C9 -69°; N7-C8-C9-C10 -48°; C2 on C4 equatorial; N7 on C6 equatorial; C19 on C18 equatorial	0.13
3	C1-C2-C4-C5 -52°; C5-C6-N7-C8 74°; C6-N7-C8-C9 -78°; N7-C8-C9-C10 -50°; C2 on C4 equatorial; N7 on C6 equatorial; C19 on C18 equatorial	0.44
4	C1-C2-C4-C5 -53°; C5-C6-N7-C8 70°; C6-N7-C8-C9 167°; N7-C8-C9-C10 134°; C2 on C4 equatorial; N7 on C6 equatorial; C19 on C18 equatorial	0.72
5	C1-C2-C4-C5 54°; C5-C6-N7-C8 -72°; C6-N7-C8-C9 -179°; N7-C8-C9-C10 78°; C2 on C4 equatorial; N7 on C6 equatorial; C19 on C18 equatorial	1.05

CC(C)[C@H]1C[C@@H](NCc2cnc3nc[nH]c3n2)[C@@H](C)CS1:

conformer	shape	relative energy (kcal/mol)
1	C1-C2-C4-C5 -64°; C5-C6-N7-C8 -170°; C6-N7-C8-C9 54°; N7-C8-C9-C10 -124°; C2 on C4 equatorial; N7 on C6 equatorial; C19 on C18 axial	0.00
2	C1-C2-C4-C5 71°; C5-C6-N7-C8 -169°; C6-N7-C8-C9 55°; N7-C8-C9-C10 -123°; C2 on C4 equatorial; N7 on C6 equatorial; C19 on C18 axial	0.10
3	C1-C2-C4-C5 178°; C5-C6-N7-C8 -170°; C6-N7-C8-C9 54°; N7-C8-C9-C10 -122°; C2 on C4 equatorial; N7 on C6 equatorial; C19 on C18 axial	0.16
4	C1-C2-C4-C5 71°; C5-C6-N7-C8 -168°; C6-N7-C8-C9 163°; N7-C8-C9-C10 143°; C2 on C4 equatorial; N7 on C6 equatorial; C19 on C18 axial	0.81
5	C1-C2-C4-C5 177°; C5-C6-N7-C8 -168°; C6-N7-C8-C9 163°; N7-C8-C9-C10 142°; C2 on C4 equatorial; N7 on C6 equatorial; C19 on C18 axial	0.87

CC(C)[C@H]1C[C@H](NN)C[C@H](O)[C@@H]1S(C)(=O)=O:

conformer	shape	relative energy (kcal/mol)
1	C1-C2-C4-C5 150°; C5-C6-N7-N8 168°; C6-N7-N8-H29 -32°; C9-C10-O11-H34 -52°; C10-C12-S13-C14 29°; C2 on C4 equatorial; N7 on C6 axial; O11 on C10 axial; S13 on C12 equatorial	0.00
2	C1-C2-C4-C5 -60°; C5-C6-N7-N8 55°; C6-N7-N8-H29 -37°; C9-C10-O11-H34 -160°; C10-C12-S13-C14 49°; C2 on C4 equatorial; N7 on C6 axial; O11 on C10 axial; S13 on C12 equatorial; hydrogen bond N7-H···O11 2.19 Å; hydrogen bond O11-H···O16 1.97 Å	0.03
3	C1-C2-C4-C5 76°; C5-C6-N7-N8 73°; C6-N7-N8-H29 86°; C9-C10-O11-H34 -53°; C10-C12-S13-C14 88°; hydrogen bond O11-H···O16 2.07 Å	1.72
4	C1-C2-C4-C5 159°; C5-C6-N7-N8 166°; C6-N7-N8-H29 -30°; C9-C10-O11-H34 -73°; C10-C12-S13-C14 150°; C2 on C4 axial; N7 on C6 equatorial; O11 on C10 equatorial; S13 on C12 axial; hydrogen bond O11-H···O15 1.90 Å	3.04
5	C1-C2-C4-C5 -55°; C5-C6-N7-N8 176°; C6-N7-N8-H29 33°; C9-C10-O11-H34 -75°; C10-C12-S13-C14 153°; C2 on C4 axial; N7 on C6 equatorial; O11 on C10 equatorial; S13 on C12 axial; hydrogen bond O11-H···O16 1.90 Å	3.55

CC(C)[C@H]1C[C@H](NN)C[C@@H](O)[C@H]1S(C)(=O)=O:

conformer	shape	relative energy (kcal/mol)
1	C1-C2-C4-C5 67°; C5-C6-N7-N8 68°; C6-N7-N8-H29 -87°; C9-C10-O11-H34 -52°; C10-C12-S13-C14 -76°; C2 on C4 equatorial; N7 on C6 axial; O11 on C10 equatorial; S13 on C12 axial	0.00
2	C1-C2-C4-C5 172°; C5-C6-N7-N8 74°; C6-N7-N8-H29 -87°; C9-C10-O11-H34 179°; C10-C12-S13-C14 -78°; C2 on C4 axial; N7 on C6 equatorial; O11 on C10 axial; S13 on C12 equatorial; hydrogen bond O11-H···O15 2.01 Å	0.74
3	C1-C2-C4-C5 68°; C5-C6-N7-N8 67°; C6-N7-N8-H29 85°; C9-C10-O11-H34 -46°; C10-C12-S13-C14 -78°; C2 on C4 equatorial; N7 on C6 axial; O11 on C10 equatorial; S13 on C12 axial	0.84
4	C1-C2-C4-C5 -36°; C5-C6-N7-N8 -55°; C6-N7-N8-H29 -148°; C9-C10-O11-H34 175°; C10-C12-S13-C14 172°; C2 on C4 axial; N7 on C6 equatorial; O11 on C10 axial; S13 on C12 equatorial; hydrogen bond O11-H···O16 2.02 Å	2.73
5	C1-C2-C4-C5 86°; C5-C6-N7-N8 173°; C6-N7-N8-H29 34°; C9-C10-O11-H34 74°; C10-C12-S13-C14 -150°; C2 on C4 equatorial; N7 on C6 axial; O11 on C10 equatorial; S13 on C12 axial; hydrogen bond O11-H···O15 1.88 Å	3.14

CC(C)[C@H]1C[C@@H](NN)C[C@H](O)[C@@H]1S(C)(=O)=O:

conformer	shape	relative energy (kcal/mol)
1	C1-C2-C4-C5 62°; C5-C6-N7-N8 -167°; C6-N7-N8-H29 29°; C9-C10-O11-H34 -156°; C10-C12-S13-C14 47°; C2 on C4 equatorial; N7 on C6 equatorial; O11 on C10 axial; S13 on C12 equatorial; hydrogen bond O11-H···O16 1.98 Å	0.00
2	C1-C2-C4-C5 62°; C5-C6-N7-N8 -170°; C6-N7-N8-H29 -158°; C9-C10-O11-H34 -156°; C10-C12-S13-C14 47°; C2 on C4 equatorial; N7 on C6 equatorial; O11 on C10 axial; S13 on C12 equatorial; hydrogen bond O11-H···O16 2.00 Å	0.62
3	C1-C2-C4-C5 -60°; C5-C6-N7-N8 -169°; C6-N7-N8-H29 -154°; C9-C10-O11-H34 66°; C10-C12-S13-C14 -82°; C2 on C4 equatorial; N7 on C6 equatorial; O11 on C10 axial; S13 on C12 equatorial	1.21
4	C1-C2-C4-C5 67°; C5-C6-N7-N8 -65°; C6-N7-N8-H29 31°; C9-C10-O11-H34 161°; C10-C12-S13-C14 137°; C2 on C4 equatorial; N7 on C6 equatorial; O11 on C10 axial; S13 on C12 equatorial; hydrogen bond O11-H···O16 2.27 Å	1.75
5	C1-C2-C4-C5 55°; C5-C6-N7-N8 -68°; C6-N7-N8-H29 160°; C9-C10-O11-H34 -76°; C10-C12-S13-C14 153°; C2 on C4 axial; N7 on C6 axial; O11 on C10 equatorial; S13 on C12 axial; hydrogen bond O11-H···O16 1.91 Å	2.02